**Computed reaction energies (isolated molecules, 298.15 K, machine-learned potential, ±3 kJ/mol)**

{"reaction": "C=CC=CC=CCCl + BrBr (bromine) -> ClCC=CC=CC(Br)CBr", "type": "addition of bromine to the C=C bond", "reaction_enthalpy_kj_per_mol": -102, "gibbs_energy_of_reaction_kj_per_mol": -55, "log10_k": 9.7}
{"reaction": "C=CC=CC=CCCl + Br (hydrogen bromide) -> C=CC=CCC(Br)CCl", "type": "addition of hydrogen bromide to the C=C bond", "reaction_enthalpy_kj_per_mol": -48, "gibbs_energy_of_reaction_kj_per_mol": 0, "log10_k": -0.1}
{"reaction": "C=CC=CC=CCCl + C=CC=C (1,3-butadiene) -> ClCC=CC=CC1CC=CCC1", "type": "Diels-Alder reaction with 1,3-butadiene", "reaction_enthalpy_kj_per_mol": -147, "gibbs_energy_of_reaction_kj_per_mol": -86, "log10_k": 15.1}
{"reaction": "C=CC=CC=CCCl + BrBr (bromine) -> C=CC=CC(Br)C(Br)CCl", "type": "addition of bromine to the C=C bond", "reaction_enthalpy_kj_per_mol": -99, "gibbs_energy_of_reaction_kj_per_mol": -49, "log10_k": 8.5}
{"reaction": "C=CC=CC=CCN + ClCl (chlorine) -> C=CC=CC=CC(N)Cl + Cl (hydrogen chloride)", "type": "chlorination of a saturated carbon", "reaction_enthalpy_kj_per_mol": -147, "gibbs_energy_of_reaction_kj_per_mol": -144, "log10_k": 25.2}
{"reaction": "C=CC=CC=CCN + O (water) -> C=CC(O)CC=CCN", "type": "addition of water to the C=C bond", "reaction_enthalpy_kj_per_mol": -5, "gibbs_energy_of_reaction_kj_per_mol": 46, "log10_k": -8.1}
{"reaction": "C=CC=CC=CCN + Cl (hydrogen chloride) -> C=CCC(Cl)C=CCN", "type": "addition of hydrogen chloride to the C=C bond", "reaction_enthalpy_kj_per_mol": -25, "gibbs_energy_of_reaction_kj_per_mol": 18, "log10_k": -3.2}
{"reaction": "C=CC=CC=CCN + C=C (ethylene) -> C=CC1C=CC(CN)CC1", "type": "Diels-Alder reaction with ethylene", "reaction_enthalpy_kj_per_mol": -142, "gibbs_energy_of_reaction_kj_per_mol": -81, "log10_k": 14.3}
{"reaction": "C=CC=CC=CN(C)C + ClCl (chlorine) -> C=CC=CC=CN(C)CCl + Cl (hydrogen chloride)", "type": "chlorination of a saturated carbon", "reaction_enthalpy_kj_per_mol": -138, "gibbs_energy_of_reaction_kj_per_mol": -135, "log10_k": 23.7}
{"reaction": "C=CC=CC=CN(C)C + Cl (hydrogen chloride) -> C=CCC(Cl)C=CN(C)C", "type": "addition of hydrogen chloride to the C=C bond", "reaction_enthalpy_kj_per_mol": -25, "gibbs_energy_of_reaction_kj_per_mol": 19, "log10_k": -3.2}
{"reaction": "C=CC=CC=CN(C)C + C=C (ethylene) -> C=CC1C=CC(N(C)C)CC1", "type": "Diels-Alder reaction with ethylene", "reaction_enthalpy_kj_per_mol": -113, "gibbs_energy_of_reaction_kj_per_mol": -52, "log10_k": 9.1}
{"reaction": "C=CC=CC=CN(C)C + O (water) -> C=CCC(O)C=CN(C)C", "type": "addition of water to the C=C bond", "reaction_enthalpy_kj_per_mol": -4, "gibbs_energy_of_reaction_kj_per_mol": 42, "log10_k": -7.3}
{"reaction": "C=CC=CC=CP(C)C + C=CC=C (1,3-butadiene) -> C=CC1CC=CCC1C=CP(C)C", "type": "Diels-Alder reaction with 1,3-butadiene", "reaction_enthalpy_kj_per_mol": -126, "gibbs_energy_of_reaction_kj_per_mol": -64, "log10_k": 11.2}
{"reaction": "C=CC=CC=CP(C)C + C=C (ethylene) -> CP(C)C=CC1C=CCCC1", "type": "Diels-Alder reaction with ethylene", "reaction_enthalpy_kj_per_mol": -144, "gibbs_energy_of_reaction_kj_per_mol": -84, "log10_k": 14.7}
{"reaction": "C=CC=CC=CP(C)C + Br (hydrogen bromide) -> C=CC(Br)CC=CP(C)C", "type": "addition of hydrogen bromide to the C=C bond", "reaction_enthalpy_kj_per_mol": -33, "gibbs_energy_of_reaction_kj_per_mol": 12, "log10_k": -2.0}
{"reaction": "C=CC=CC=CP(C)C + BrBr (bromine) -> C=CC(Br)C(Br)C=CP(C)C", "type": "addition of bromine to the C=C bond", "reaction_enthalpy_kj_per_mol": -81, "gibbs_energy_of_reaction_kj_per_mol": -33, "log10_k": 5.8}
{"reaction": "C=CC=CC=CS(C)=O + C (methane) -> C=CC (propene) + C=CC=CS(C)=O", "type": "exchange of groups with methane", "reaction_enthalpy_kj_per_mol": 40, "gibbs_energy_of_reaction_kj_per_mol": 31, "log10_k": -5.5}
{"reaction": "C=CC=CC=CS(C)=O + [H][H] (hydrogen) -> CCC=CC=CS(C)=O", "type": "hydrogenation of the C=C bond", "reaction_enthalpy_kj_per_mol": -108, "gibbs_energy_of_reaction_kj_per_mol": -73, "log10_k": 12.8}
{"reaction": "C=CC=CC=CS(C)=O + [H][H] (hydrogen) -> C=CCCC=CS(C)=O", "type": "hydrogenation of the C=C bond", "reaction_enthalpy_kj_per_mol": -82, "gibbs_energy_of_reaction_kj_per_mol": -47, "log10_k": 8.3}
{"reaction": "C=CC=CC=CS(C)=O + C (methane) -> C=CC=CC + C=CS(C)=O", "type": "exchange of groups with methane", "reaction_enthalpy_kj_per_mol": 40, "gibbs_energy_of_reaction_kj_per_mol": 32, "log10_k": -5.6}
{"reaction": "C=CC=CC=C[N+](=O)[O-] + C=CC=C (1,3-butadiene) -> O=[N+]([O-])C=CC=CC1CC=CCC1", "type": "Diels-Alder reaction with 1,3-butadiene", "reaction_enthalpy_kj_per_mol": -149, "gibbs_energy_of_reaction_kj_per_mol": -88, "log10_k": 15.4}
{"reaction": "C=CC=CC=C[N+](=O)[O-] + O (water) -> C=CC=CC(O)C[N+](=O)[O-]", "type": "addition of water to the C=C bond", "reaction_enthalpy_kj_per_mol": -25, "gibbs_energy_of_reaction_kj_per_mol": 22, "log10_k": -3.9}
{"reaction": "C=CC=CC=C[N+](=O)[O-] + C=CC=C (1,3-butadiene) -> C=CC=CC1CC=CCC1[N+](=O)[O-]", "type": "Diels-Alder reaction with 1,3-butadiene", "reaction_enthalpy_kj_per_mol": -158, "gibbs_energy_of_reaction_kj_per_mol": -97, "log10_k": 16.9}
{"reaction": "C=CC=CC=C[N+](=O)[O-] + C (methane) -> C=C (ethylene) + CC=CC=C[N+](=O)[O-]", "type": "exchange of groups with methane", "reaction_enthalpy_kj_per_mol": 37, "gibbs_energy_of_reaction_kj_per_mol": 32, "log10_k": -5.6}
{"reaction": "C=CC=CC=C[SiH3] + [H][H] (hydrogen) -> C=CC=CCC[SiH3]", "type": "hydrogenation of the C=C bond", "reaction_enthalpy_kj_per_mol": -96, "gibbs_energy_of_reaction_kj_per_mol": -61, "log10_k": 10.7}
{"reaction": "C=CC=CC=C[SiH3] + BrBr (bromine) -> C=CC=CC(Br)C([SiH3])Br", "type": "addition of bromine to the C=C bond", "reaction_enthalpy_kj_per_mol": -92, "gibbs_energy_of_reaction_kj_per_mol": -44, "log10_k": 7.7}
{"reaction": "C=CC=CC=C[SiH3] + [H][H] (hydrogen) -> C=CCCC=C[SiH3]", "type": "hydrogenation of the C=C bond", "reaction_enthalpy_kj_per_mol": -81, "gibbs_energy_of_reaction_kj_per_mol": -47, "log10_k": 8.2}
{"reaction": "C=CC=CC=C[SiH3] + C=CC=C (1,3-butadiene) -> C=CC=CC1CC=CCC1[SiH3]", "type": "Diels-Alder reaction with 1,3-butadiene", "reaction_enthalpy_kj_per_mol": -136, "gibbs_energy_of_reaction_kj_per_mol": -74, "log10_k": 12.9}
{"reaction": "CC=CC=CC=CCC + C=C (ethylene) -> CC=CC1C=CC(CC)CC1", "type": "Diels-Alder reaction with ethylene", "reaction_enthalpy_kj_per_mol": -139, "gibbs_energy_of_reaction_kj_per_mol": -77, "log10_k": 13.5}
{"reaction": "CC=CC=CC=CCC + [H][H] (hydrogen) -> CC=CCCC=CCC", "type": "hydrogenation of the C=C bond", "reaction_enthalpy_kj_per_mol": -79, "gibbs_energy_of_reaction_kj_per_mol": -44, "log10_k": 7.8}
{"reaction": "CC=CC=CC=CCC + Br (hydrogen bromide) -> CC=CC(Br)CC=CCC", "type": "addition of hydrogen bromide to the C=C bond", "reaction_enthalpy_kj_per_mol": -35, "gibbs_energy_of_reaction_kj_per_mol": 9, "log10_k": -1.6}
{"reaction": "CC=CC=CC=CCC + Cl (hydrogen chloride) -> CC=CC=CC(Cl)CCC", "type": "addition of hydrogen chloride to the C=C bond", "reaction_enthalpy_kj_per_mol": -37, "gibbs_energy_of_reaction_kj_per_mol": 10, "log10_k": -1.7}